# Geometry, calculated (gas phase, Å, at the energy minimum)

37
C11H16N6O3S
H 3.93 -2.75 0.66
H 2.48 0.52 -1.16
C 0.97 0.20 0.27
H 3.50 -1.10 2.33
H -2.55 -0.90 1.79
H 3.92 -1.24 -0.22
O -1.01 -1.03 -0.36
H -1.73 -1.66 3.18
C 2.70 -1.25 1.59
H -0.28 0.46 -2.39
C 2.05 0.11 1.34
H 0.35 3.02 -1.06
H 1.98 -1.93 2.04
C 3.30 -1.92 0.36
H 1.07 1.54 -2.76
N -5.41 1.91 -0.90
S 2.04 -2.67 -0.71
C 1.56 -1.31 -1.80
C -0.26 -0.66 0.52
O -0.48 -0.88 1.81
H 2.24 -1.27 -2.65
H 1.61 0.47 2.27
N -4.11 2.07 -1.16
C 1.48 0.08 -1.17
N -2.01 1.65 0.06
H -3.77 2.43 -2.03
C 0.03 1.99 -0.89
N -5.48 1.42 0.30
C -1.72 -1.53 2.11
H 0.58 -1.61 -2.16
N -4.25 1.25 0.83
C -3.41 1.66 -0.09
C 0.55 1.02 -1.96
N -1.44 2.04 -0.97
H 2.82 0.83 1.05
O 0.53 1.57 0.34
H -1.77 -2.49 1.60

Structure: COC(=O)[C@@]12CCCSC[C@H]1C[C@@H](/N=N/c1nnn[nH]1)O2